## Enthalpies of isomers (calculated, isolated molecules, 298.15 K)

### C8H17N2OP (±0.2 kcal/mol)

isomer: enthalpy above the lowest of these (kcal/mol)
- CC(=O)N/C=C\N(C)CP(C)C: 0.0
- CC(=O)N/C=C/N(C)CP(C)C: 1.5

### C9H14O3 (±0.2 kcal/mol)

- C=C/C=C(\CCO)C(=O)COC: 0.0
- C=C/C=C(/CCO)C(=O)COC: 2.4

### C11H16N2 (±0.2 kcal/mol)

- Cc1ccc([C@H]2N[C@@H]2N(C)C)cc1: 0.0
- Cc1ccc([C@H]2N[C@H]2N(C)C)cc1: 0.7

### C8H9BO4S (±0.6 kcal/mol)

- O=C1OC[C@H](c2cccs2)[C@H]1B(O)O: 0.0
- O=C(/C=C/c1cccs1)OCB(O)O: 14.5
- O=C(/C=C\B(O)O)OCc1cccs1: 15.8
- O=C(CCC(=O)c1cccs1)B(O)O: 15.9

### C12H24N4O2 (±0.8 kcal/mol)

- CC(C)(C)[C@]12CCNCN(C(N)=O)[C@H]1NC[C@H]2O: 0.0
- CN(C)[C@H]1CCN[C@H]1NC(=O)[C@H]1CNCC[C@H]1O: 4.4
- NN[C@]1([C@H](O)C(=O)[C@@H]2CCCCNCC2)CCN1: 53.4

### C8H6F3NO2 (±0.2 kcal/mol)

- O=C1N[C@H](c2ccco2)[C@H]1C(F)(F)F: 0.0
- O=C1N[C@H](c2ccco2)[C@@H]1C(F)(F)F: 2.1

### C14H21BrN4O3S (±0.3 kcal/mol)

- CC(=O)NCNc1ncsc1[C@H](Br)N[C@H]1CCC[C@@H]1OC(C)=O: 0.0
- CC(=O)NCNc1ncsc1[C@H](Br)N[C@@H]1CCC[C@@H]1OC(C)=O: 1.8
- CC(=O)NCNc1ncsc1[C@H](Br)N[C@@H]1CCC[C@H]1OC(C)=O: 2.7
- CC(=O)NCNc1ncsc1[C@H](Br)N[C@H]1CCC[C@H]1OC(C)=O: 4.9

### C7H16NO3P (±0.5 kcal/mol)

- CC(=O)N[C@H](O)[C@@H](O)CP(C)C: 0.0
- C[P@](CCO)N(O)[C@@H]1CCCO1: 54.8